## Bond dissociation enthalpy by substituent (computed, isolated molecules, 298.15 K, ±0.6 kcal/mol)

substituent	molecule	product	bond dissociation enthalpy (kcal/mol)
methoxycarbonyl	COC(=O)c1ccc(C(F)(F)F)nc1	COC(=O)c1[c]nc(C(F)(F)F)cc1 + [H]	109.1
carbamoyl	NC(=O)c1ccc(C(F)(F)F)nc1	NC(=O)c1[c]nc(C(F)(F)F)cc1 + [H]	105.7
hydroxy	Oc1ccc(C(F)(F)F)nc1	Oc1[c]nc(C(F)(F)F)cc1 + [H]	107.0
isopropyl	CC(C)c1ccc(C(F)(F)F)nc1	CC(C)c1[c]nc(C(F)(F)F)cc1 + [H]	108.0
acetamido	CC(=O)Nc1ccc(C(F)(F)F)nc1	CC(=O)Nc1[c]nc(C(F)(F)F)cc1 + [H]	106.7
ethynyl	C#Cc1ccc(C(F)(F)F)nc1	C#Cc1[c]nc(C(F)(F)F)cc1 + [H]	109.2
phenyl	FC(F)(F)c1ccc(-c2ccccc2)cn1	FC(F)(F)c1ccc(-c2ccccc2)[c]n1 + [H]	107.5
acetyl	CC(=O)c1ccc(C(F)(F)F)nc1	CC(=O)c1[c]nc(C(F)(F)F)cc1 + [H]	107.2
fluoro	Fc1ccc(C(F)(F)F)nc1	Fc1[c]nc(C(F)(F)F)cc1 + [H]	109.2
aminomethyl	NCc1ccc(C(F)(F)F)nc1	NCc1[c]nc(C(F)(F)F)cc1 + [H]	107.5
acetoxy	CC(=O)Oc1ccc(C(F)(F)F)nc1	CC(=O)Oc1[c]nc(C(F)(F)F)cc1 + [H]	108.7
bromo	FC(F)(F)c1ccc(Br)cn1	FC(F)(F)c1ccc(Br)[c]n1 + [H]	109.5

substituent	molecule	product	bond dissociation enthalpy (kcal/mol)
dimethylamino	CC(=O)c1cccc(NCN(C)C)c1	CC(=O)c1cccc(N[CH]N(C)C)c1 + [H]	90.4
hydroxymethyl	CC(=O)c1cccc(NCCO)c1	CC(=O)c1cccc(N[CH]CO)c1 + [H]	90.0
phenyl	CC(=O)c1cccc(NCc2ccccc2)c1	CC(=O)c1cccc(N[CH]c2ccccc2)c1 + [H]	83.4
mercapto	CC(=O)c1cccc(NCS)c1	CC(=O)c1cccc(N[CH]S)c1 + [H]	90.0
aminomethyl	CC(=O)c1cccc(NCCN)c1	CC(=O)c1cccc(N[CH]CN)c1 + [H]	90.0
methoxy	COCNc1cccc(C(C)=O)c1	CO[CH]Nc1cccc(C(C)=O)c1 + [H]	93.7
trifluoromethyl	CC(=O)c1cccc(NCC(F)(F)F)c1	CC(=O)c1cccc(N[CH]C(F)(F)F)c1 + [H]	90.4
ethyl	CCCNc1cccc(C(C)=O)c1	CC[CH]Nc1cccc(C(C)=O)c1 + [H]	90.9
formyl	CC(=O)c1cccc(NCC=O)c1	CC(=O)c1cccc(N[CH]C=O)c1 + [H]	74.9
methylsulfonyl	CC(=O)c1cccc(NCS(C)(=O)=O)c1	CC(=O)c1cccc(N[CH]S(C)(=O)=O)c1 + [H]	88.3
methoxycarbonyl	COC(=O)CNc1cccc(C(C)=O)c1	COC(=O)[CH]Nc1cccc(C(C)=O)c1 + [H]	79.8
acetamido	CC(=O)NCNc1cccc(C(C)=O)c1	CC(=O)N[CH]Nc1cccc(C(C)=O)c1 + [H]	93.6

substituent	molecule	product	bond dissociation enthalpy (kcal/mol)
H	C#CCCOCOC	C#CCCO[CH2] + C[O]	88.9
dihydroxyboryl	C#CCCOCOCB(O)O	C#CCCO[CH2] + [O]CB(O)O	86.8
acetyl	C#CCCOCOCC(C)=O	C#CCCO[CH2] + CC(=O)C[O]	88.0
propargyl	C#CCCOCOCCC#C	C#CCC[O] + C#CCCO[CH2]	88.7
2-oxopropyl	C#CCCOCOCCC(C)=O	C#CCCO[CH2] + CC(=O)CC[O]	90.3
methylsulfonyl	C#CCCOCOCS(C)(=O)=O	C#CCCO[CH2] + CS(=O)(=O)C[O]	90.7